Isomers of C16H21N3O2, calculated (gas phase, 298.15 K, machine-learned potential, ±0.3 kcal/mol)

isomer	relative enthalpy (kcal/mol)
O=C(N/C=C/c1ncccc1/C=N\O)C1CCCCCC1	7.3
O=C(N/C=C/c1ncccc1/C=N/O)C1CCCCCC1	5.4
O=C(N/C=C\c1ncccc1/C=N\O)C1CCCCCC1	1.3
O=C(N/C=C\c1ncccc1/C=N/O)C1CCCCCC1	0.0